# Computed proton affinities (gas phase, 298.15 K, machine-learned potential, ±0.5 kcal/mol)

## CCC(C)(C)N(C)C

ion formed          atom  proton affinity (kcal/mol)
CCC(C)(C)[NH+](C)C  N     235.0

## CC(C)(C)C1COOC1

ion formed           atom  proton affinity (kcal/mol)
CC(C)(C)C1CO[OH+]C1  O     186.8

## O=C(O)CSCC1CC1

ion formed          atom  proton affinity (kcal/mol)
O=C(O)C[SH+]CC1CC1  S     202.3
OC(=[OH+])CSCC1CC1  O     199.4